# Conformers, calculated (gas phase, atoms numbered as in the SMILES, hydrogens last, ±0.1 kcal/mol)

## C[C@H](Cc1ccc(F)cc1)OC(=O)CC1CC1

conformer: shape, ΔE (kcal/mol)
- 1: C1-C2-C3-C4 71°; C2-C3-C4-C5 75°; C1-C2-O11-C12 -156°; C2-O11-C12-O13 -1°; O11-C12-C14-C15 170°, 0.00
- 2: C1-C2-C3-C4 72°; C2-C3-C4-C5 -104°; C1-C2-O11-C12 -158°; C2-O11-C12-O13 1°; O11-C12-C14-C15 -175°, 0.06
- 3: C1-C2-C3-C4 73°; C2-C3-C4-C5 -103°; C1-C2-O11-C12 -156°; C2-O11-C12-O13 -1°; O11-C12-C14-C15 -65°, 0.11
- 4: C1-C2-C3-C4 -64°; C2-C3-C4-C5 91°; C1-C2-O11-C12 -161°; C2-O11-C12-O13 0°; O11-C12-C14-C15 -167°, 0.73
- 5: C1-C2-C3-C4 65°; C2-C3-C4-C5 73°; C1-C2-O11-C12 -81°; C2-O11-C12-O13 -2°; O11-C12-C14-C15 172°, 0.76

## CC(=O)C[C@H]1CC[C@H]([N+](=O)[O-])C1=O

- 1: C1-C2-C4-C5 179°; C2-C4-C5-C6 -66°; C7-C8-N9-O10 132°, 0.00
- 2: C1-C2-C4-C5 174°; C2-C4-C5-C6 -62°; C7-C8-N9-O10 119°, 0.83
- 3: C1-C2-C4-C5 -178°; C2-C4-C5-C6 73°; C7-C8-N9-O10 -54°, 1.77

## CC(=O)C[C@H]1CC[C@@H]([N+](=O)[O-])C1=O

- 1: C1-C2-C4-C5 -174°; C2-C4-C5-C6 71°; C7-C8-N9-O10 -100°, 0.00
- 2: C1-C2-C4-C5 150°; C2-C4-C5-C6 169°; C7-C8-N9-O10 -136°, 0.72
- 3: C1-C2-C4-C5 173°; C2-C4-C5-C6 -66°; C7-C8-N9-O10 -176°, 0.89
- 4: C1-C2-C4-C5 -176°; C2-C4-C5-C6 74°; C7-C8-N9-O10 -130°, 1.12

## C[Si](C)(C)C#C[C@H]1CS[C@H]2c3cnncc3[C@@]2(F)C1

- 1: differs in other angles, 0.00
- 2: differs in other angles, 0.02

## C[Si](C)(C)C#C[C@H]1CS[C@@H]2c3cnncc3[C@@]2(F)C1

- 1: C6 on C7 equatorial; C11 on C10 equatorial; C16 on C17 equatorial; F18 on C17 axial, 0.00
- 2: differs in other angles, 2.70

## CC(C)(C)/C=N/OC(=O)Cc1ccc(C#N)cc1

- 1: C1-C2-C5-N6 0°; C5-N6-O7-C8 174°; N6-O7-C8-O9 -180°; O7-C8-C10-C11 -74°; C8-C10-C11-C12 130°, 0.00
- 2: C1-C2-C5-N6 118°; C5-N6-O7-C8 169°; N6-O7-C8-O9 179°; O7-C8-C10-C11 -69°; C8-C10-C11-C12 -43°, 0.02
- 3: C1-C2-C5-N6 -116°; C5-N6-O7-C8 -167°; N6-O7-C8-O9 -178°; O7-C8-C10-C11 69°; C8-C10-C11-C12 -136°, 0.05
- 4: C1-C2-C5-N6 -120°; C5-N6-O7-C8 -173°; N6-O7-C8-O9 -1°; O7-C8-C10-C11 -86°; C8-C10-C11-C12 -68°, 0.76
- 5: C1-C2-C5-N6 -123°; C5-N6-O7-C8 173°; N6-O7-C8-O9 -4°; O7-C8-C10-C11 -98°; C8-C10-C11-C12 -66°, 0.79